**Calculated conformers (isolated molecules, atoms numbered as in the SMILES, hydrogens last, ±0.004 eV)**

**CP(C)CC(C)(C)c1c(F)nnc(C#N)c1Cl**

conformer  shape                                                  ΔE (eV)
1          C1-P2-C4-C5 -94°; P2-C4-C5-C6 177°; C4-C5-C8-C9 61°    0.000
2          C1-P2-C4-C5 158°; P2-C4-C5-C6 -174°; C4-C5-C8-C9 122°  0.004
3          C1-P2-C4-C5 163°; P2-C4-C5-C6 -68°; C4-C5-C8-C9 -118°  0.004
4          C1-P2-C4-C5 104°; P2-C4-C5-C6 -67°; C4-C5-C8-C9 60°    0.012
5          C1-P2-C4-C5 -96°; P2-C4-C5-C6 -70°; C4-C5-C8-C9 118°   0.036

**CP(C)CC(C)(C)c1cc2cscc2nn1**

conformer  shape                                                    ΔE (eV)
1          C1-P2-C4-C5 -89°; P2-C4-C5-C6 179°; C4-C5-C8-C9 -118°    0.000
2          C1-P2-C4-C5 -158°; P2-C4-C5-C6 -178°; C4-C5-C8-C9 -123°  0.047
3          C1-P2-C4-C5 -96°; P2-C4-C5-C6 -65°; C4-C5-C8-C9 118°     0.067
4          C1-P2-C4-C5 97°; P2-C4-C5-C6 64°; C4-C5-C8-C9 120°       0.073
5          C1-P2-C4-C5 -97°; P2-C4-C5-C6 -64°; C4-C5-C8-C9 4°       0.103